# Bond dissociation enthalpies (computed, isolated molecules, 298.15 K, ±2 kJ/mol)

## CC(=O)CCC(=O)C(=O)CCF

bond	radicals formed	bond dissociation enthalpy (kJ/mol)
C-C	[CH3] + O=[C]CCC(=O)C(=O)CCF	362
C-C	C[C]=O + [CH2]CC(=O)C(=O)CCF	360
C-C	[CH2]C(C)=O + [CH2]C(=O)C(=O)CCF	332
C-C	[CH2]CC(C)=O + O=[C]C(=O)CCF	363
C-C	CC(=O)CC[C]=O + O=[C]CCF	317
C-C	CC(=O)CCC(=O)[C]=O + [CH2]CF	355
C-C	[CH2]C(=O)C(=O)CCC(C)=O + [CH2]F	354
C-F	[CH2]CC(=O)C(=O)CCC(C)=O + [F]	468
C-H	[CH2]C(=O)CCC(=O)C(=O)CCF + [H]	403
C-H	CC(=O)[CH]CC(=O)C(=O)CCF + [H]	390
C-H	CC(=O)C[CH]C(=O)C(=O)CCF + [H]	388
C-H	CC(=O)CCC(=O)C(=O)[CH]CF + [H]	387
C-H	CC(=O)CCC(=O)C(=O)C[CH]F + [H]	418

## CC(=O)CCC(=O)C(=O)CCO

bond	radicals formed	bond dissociation enthalpy (kJ/mol)
C-C	[CH3] + O=[C]CCC(=O)C(=O)CCO	363
C-C	C[C]=O + [CH2]CC(=O)C(=O)CCO	361
C-C	[CH2]C(C)=O + [CH2]C(=O)C(=O)CCO	333
C-C	[CH2]CC(C)=O + O=[C]C(=O)CCO	361
C-C	CC(=O)CC[C]=O + O=[C]CCO	317
C-C	CC(=O)CCC(=O)[C]=O + [CH2]CO	363
C-C	[CH2]C(=O)C(=O)CCC(C)=O + [CH2]O	342
C-O	[CH2]CC(=O)C(=O)CCC(C)=O + [OH]	401
C-H	[CH2]C(=O)CCC(=O)C(=O)CCO + [H]	404
C-H	CC(=O)[CH]CC(=O)C(=O)CCO + [H]	390
C-H	CC(=O)C[CH]C(=O)C(=O)CCO + [H]	390
C-H	CC(=O)CCC(=O)C(=O)[CH]CO + [H]	387
C-H	CC(=O)CCC(=O)C(=O)C[CH]O + [H]	393
O-H	CC(=O)CCC(=O)C(=O)CC[O] + [H]	450

## CC(=O)CCC(=O)C(=O)C[Si](C)(C)C

bond	radicals formed	bond dissociation enthalpy (kJ/mol)
C-C	[CH3] + C[Si](C)(C)CC(=O)C(=O)CC[C]=O	361
C-C	C[C]=O + [CH2]CC(=O)C(=O)C[Si](C)(C)C	360
C-C	[CH2]C(C)=O + [CH2]C(=O)C(=O)C[Si](C)(C)C	335
C-C	[CH2]CC(C)=O + C[Si](C)(C)CC(=O)[C]=O	363
C-C	CC(=O)CC[C]=O + C[Si](C)(C)C[C]=O	319
C-C	CC(=O)CCC(=O)[C]=O + [CH2][Si](C)(C)C	366
C-Si	[CH2]C(=O)C(=O)CCC(C)=O + C[Si](C)C	372
C-Si	CC(=O)CCC(=O)C(=O)C[Si](C)C + [CH3]	387
C-H	[CH2]C(=O)CCC(=O)C(=O)C[Si](C)(C)C + [H]	404
C-H	CC(=O)[CH]CC(=O)C(=O)C[Si](C)(C)C + [H]	392
C-H	CC(=O)C[CH]C(=O)C(=O)C[Si](C)(C)C + [H]	388
C-H	CC(=O)CCC(=O)C(=O)[CH][Si](C)(C)C + [H]	405
C-H	[CH2][Si](C)(C)CC(=O)C(=O)CCC(C)=O + [H]	424